## Effects of one substituent, computed (isolated molecules, 298.15 K, ±2 kJ/mol)

### Bond dissociation enthalpy

| substituent | molecule | product | bond dissociation enthalpy (kJ/mol) |
| --- | --- | --- | --- |
| carbamoyl | CC(C)(C)CNC(=O)CC(N)=O | CC(C)(C)CN[C]=O + [CH2]C(N)=O | 364.1 |
| methylthio | CSCC(=O)NCC(C)(C)C | [CH2]SC + CC(C)(C)CN[C]=O | 342.5 |
| nitro | CC(C)(C)CNC(=O)C[N+](=O)[O-] | CC(C)(C)CN[C]=O + [CH2][N+](=O)[O-] | 360.2 |
| cyano | CC(C)(C)CNC(=O)CC#N | CC(C)(C)CN[C]=O + [CH2]C#N | 337.7 |
| acetyl | CC(=O)CC(=O)NCC(C)(C)C | [CH2]C(C)=O + CC(C)(C)CN[C]=O | 347.7 |
| vinyl | C=CCC(=O)NCC(C)(C)C | [CH2]C=C + CC(C)(C)CN[C]=O | 307.4 |
| ethyl | CCCC(=O)NCC(C)(C)C | [CH2]CC + CC(C)(C)CN[C]=O | 368.3 |
| mercapto | CC(C)(C)CNC(=O)CS | CC(C)(C)CN[C]=O + [CH2]S | 343.3 |
| bromo | CC(C)(C)CNC(=O)CBr | CC(C)(C)CN[C]=O + [CH2]Br | 364.0 |
| carboxy | CC(C)(C)CNC(=O)CC(=O)O | CC(C)(C)CN[C]=O + [CH2]C(=O)O | 353.7 |
| fluoro | CC(C)(C)CNC(=O)CF | CC(C)(C)CN[C]=O + [CH2]F | 373.7 |
| H | CC(=O)NCC(C)(C)C | [CH3] + CC(C)(C)CN[C]=O | 368.4 |
| phosphono | CC(C)(C)CNC(=O)CP(=O)(O)O | CC(C)(C)CN[C]=O + [CH2]P(=O)(O)O | 386.8 |
| acetamido | CC(=O)NCC(=O)NCC(C)(C)C | [CH2]NC(C)=O + CC(C)(C)CN[C]=O | 351.5 |
| hydroxymethyl | CC(C)(C)CNC(=O)CCO | CC(C)(C)CN[C]=O + [CH2]CO | 380.1 |
| trifluoromethyl | CC(C)(C)CNC(=O)CC(F)(F)F | CC(C)(C)CN[C]=O + [CH2]C(F)(F)F | 370.8 |
| dimethylamino | CN(C)CC(=O)NCC(C)(C)C | [CH2]N(C)C + CC(C)(C)CN[C]=O | 342.2 |
| acetoxy | CC(=O)OCC(=O)NCC(C)(C)C | [CH2]OC(C)=O + CC(C)(C)CN[C]=O | 361.8 |
| hydroxy | CC(C)(C)CNC(=O)CO | CC(C)(C)CN[C]=O + [CH2]O | 360.0 |
| benzyl | CC(C)(C)CNC(=O)CCc1ccccc1 | CC(C)(C)CN[C]=O + [CH2]Cc1ccccc1 | 376.1 |
| difluoromethyl | CC(C)(C)CNC(=O)CC(F)F | CC(C)(C)CN[C]=O + [CH2]C(F)F | 375.6 |
| methylsulfonyl | CC(C)(C)CNC(=O)CS(C)(=O)=O | CC(C)(C)CN[C]=O + [CH2]S(C)(=O)=O | 384.8 |
| phenyl | CC(C)(C)CNC(=O)Cc1ccccc1 | CC(C)(C)CN[C]=O + [CH2]c1ccccc1 | 321.7 |
| amino | CC(C)(C)CNC(=O)CN | CC(C)(C)CN[C]=O + [CH2]N | 345.0 |
| methyl | CCC(=O)NCC(C)(C)C | [CH2]C + CC(C)(C)CN[C]=O | 364.1 |
| cyclopropyl | CC(C)(C)CNC(=O)CC1CC1 | CC(C)(C)CN[C]=O + [CH2]C1CC1 | 356.9 |
| methoxycarbonyl | COC(=O)CC(=O)NCC(C)(C)C | [CH2]C(=O)OC + CC(C)(C)CN[C]=O | 355.0 |
| formyl | CC(C)(C)CNC(=O)CC=O | CC(C)(C)CN[C]=O + [CH2]C=O | 339.4 |
| isopropyl | CC(C)CC(=O)NCC(C)(C)C | [CH2]C(C)C + CC(C)(C)CN[C]=O | 370.0 |
| ethynyl | C#CCC(=O)NCC(C)(C)C | C#C[CH2] + CC(C)(C)CN[C]=O | 324.1 |
| tert-butyl | CC(C)(C)CNC(=O)CC(C)(C)C | CC(C)(C)CN[C]=O + [CH2]C(C)(C)C | 368.1 |
| aminomethyl | CC(C)(C)CNC(=O)CCN | CC(C)(C)CN[C]=O + [CH2]CN | 378.3 |
| methoxy | COCC(=O)NCC(C)(C)C | [CH2]OC + CC(C)(C)CN[C]=O | 357.4 |
| chloro | CC(C)(C)CNC(=O)CCl | CC(C)(C)CN[C]=O + [CH2]Cl | 359.5 |

| substituent | molecule | product | bond dissociation enthalpy (kJ/mol) |
| --- | --- | --- | --- |
| vinyl | C=CCC(C)C[N+](=O)[O-] | C=CC[CH]C + [CH2][N+](=O)[O-] | 378.7 |
| ethynyl | C#CCC(C)C[N+](=O)[O-] | C#CC[CH]C + [CH2][N+](=O)[O-] | 378.9 |
| ethyl | CCCC(C)C[N+](=O)[O-] | C[CH]CCC + [CH2][N+](=O)[O-] | 374.4 |
| nitro | CC(C[N+](=O)[O-])C[N+](=O)[O-] | C[CH]C[N+](=O)[O-] + [CH2][N+](=O)[O-] | 365.7 |
| hydroxy | CC(CO)C[N+](=O)[O-] | C[CH]CO + [CH2][N+](=O)[O-] | 381.8 |
| phenyl | CC(Cc1ccccc1)C[N+](=O)[O-] | C[CH]Cc1ccccc1 + [CH2][N+](=O)[O-] | 379.7 |
| methyl | CCC(C)C[N+](=O)[O-] | C[CH]CC + [CH2][N+](=O)[O-] | 374.2 |
| acetoxy | CC(=O)OCC(C)C[N+](=O)[O-] | C[CH]COC(C)=O + [CH2][N+](=O)[O-] | 379.1 |
| hydroxymethyl | CC(CCO)C[N+](=O)[O-] | C[CH]CCO + [CH2][N+](=O)[O-] | 375.8 |
| carbamoyl | CC(CC(N)=O)C[N+](=O)[O-] | C[CH]CC(N)=O + [CH2][N+](=O)[O-] | 381.1 |
| amino | CC(CN)C[N+](=O)[O-] | C[CH]CN + [CH2][N+](=O)[O-] | 382.0 |
| trifluoromethyl | CC(C[N+](=O)[O-])CC(F)(F)F | C[CH]CC(F)(F)F + [CH2][N+](=O)[O-] | 367.5 |
| methoxy | COCC(C)C[N+](=O)[O-] | C[CH]COC + [CH2][N+](=O)[O-] | 381.3 |
| cyclopropyl | CC(CC1CC1)C[N+](=O)[O-] | C[CH]CC1CC1 + [CH2][N+](=O)[O-] | 377.0 |
| fluoro | CC(CF)C[N+](=O)[O-] | C[CH]CF + [CH2][N+](=O)[O-] | 375.3 |
| methylsulfonyl | CC(C[N+](=O)[O-])CS(C)(=O)=O | C[CH]CS(C)(=O)=O + [CH2][N+](=O)[O-] | 365.0 |
| benzyl | CC(CCc1ccccc1)C[N+](=O)[O-] | C[CH]CCc1ccccc1 + [CH2][N+](=O)[O-] | 375.8 |
| mercapto | CC(CS)C[N+](=O)[O-] | C[CH]CS + [CH2][N+](=O)[O-] | 372.7 |
| tert-butyl | CC(C[N+](=O)[O-])CC(C)(C)C | C[CH]CC(C)(C)C + [CH2][N+](=O)[O-] | 368.3 |
| bromo | CC(CBr)C[N+](=O)[O-] | C[CH]CBr + [CH2][N+](=O)[O-] | 358.5 |
| aminomethyl | CC(CCN)C[N+](=O)[O-] | C[CH]CCN + [CH2][N+](=O)[O-] | 376.2 |
| methylthio | CSCC(C)C[N+](=O)[O-] | C[CH]CSC + [CH2][N+](=O)[O-] | 371.4 |
| methoxycarbonyl | COC(=O)CC(C)C[N+](=O)[O-] | C[CH]CC(=O)OC + [CH2][N+](=O)[O-] | 378.4 |
| formyl | CC(CC=O)C[N+](=O)[O-] | C[CH]CC=O + [CH2][N+](=O)[O-] | 376.2 |
| cyano | CC(CC#N)C[N+](=O)[O-] | C[CH]CC#N + [CH2][N+](=O)[O-] | 375.1 |
| acetyl | CC(=O)CC(C)C[N+](=O)[O-] | C[CH]CC(C)=O + [CH2][N+](=O)[O-] | 380.8 |
| carboxy | CC(CC(=O)O)C[N+](=O)[O-] | C[CH]CC(=O)O + [CH2][N+](=O)[O-] | 376.5 |
| chloro | CC(CCl)C[N+](=O)[O-] | C[CH]CCl + [CH2][N+](=O)[O-] | 367.3 |
| isopropyl | CC(C)CC(C)C[N+](=O)[O-] | C[CH]CC(C)C + [CH2][N+](=O)[O-] | 373.9 |
| H | CC(C)C[N+](=O)[O-] | C[CH]C + [CH2][N+](=O)[O-] | 375.6 |
| acetamido | CC(=O)NCC(C)C[N+](=O)[O-] | C[CH]CNC(C)=O + [CH2][N+](=O)[O-] | 384.6 |
| dimethylamino | CC(CN(C)C)C[N+](=O)[O-] | C[CH]CN(C)C + [CH2][N+](=O)[O-] | 379.3 |

### Deprotonation enthalpy

| substituent | molecule | product | deprotonation enthalpy (kJ/mol) |
| --- | --- | --- | --- |
| formyl | O=CCCCC[N+](=O)[O-] | O=C[CH-]CCC[N+](=O)[O-] | 1469.2 |
| methylsulfonyl | CS(=O)(=O)CCCC[N+](=O)[O-] | CS(=O)(=O)[CH-]CCC[N+](=O)[O-] | 1498.4 |
| cyano | N#CCCCC[N+](=O)[O-] | N#C[CH-]CCC[N+](=O)[O-] | 1520.8 |
| acetyl | CC(=O)CCCC[N+](=O)[O-] | CC(=O)[CH-]CCC[N+](=O)[O-] | 1493.5 |
| carbamoyl | NC(=O)CCCC[N+](=O)[O-] | NC(=O)[CH-]CCC[N+](=O)[O-] | 1514.1 |
| carboxy | O=C(O)CCCC[N+](=O)[O-] | O=C(O)[CH-]CCC[N+](=O)[O-] | 1491.5 |
| methoxycarbonyl | COC(=O)CCCC[N+](=O)[O-] | COC(=O)[CH-]CCC[N+](=O)[O-] | 1503.9 |